**Reaction enthalpies from bond strengths, computed (gas phase, 298.15 K, bond dissociation enthalpies in kJ/mol, from a machine-learned potential, ±2 kJ/mol)**

CC#Cc1c[nH]c(=O)nc1N + Cl (hydrogen chloride) → Nc1nc(=O)[nH]cc1C#CCCl + [H][H] (hydrogen); broken C-H in CC#Cc1c[nH]c(=O)nc1N 368.9, Cl-H in Cl (hydrogen chloride) 431.1; formed C-Cl in Nc1nc(=O)[nH]cc1C#CCCl 279.4, H-H in [H][H] (hydrogen) 435.4; ΔH 800.0 - 714.8 = 85.2 kJ/mol